A distorted molecule: calculated positions (Å), displacements from the relaxed shape (Å), forces (kJ/mol/Å, ±0.9) and work on the way back, half of force times distance (kJ/mol); atoms in the order of the SMILES, hydrogens last

O[C@@H]1C[C@H]1C(F)(F)F:

atom x y z dx dy dz Fx Fy Fz work
O1 0.446 -0.036 2.282 -0.007 0.003 0.105 -162.7 -41.7 -240.9 12.1
C2 0.593 -0.245 0.874 -0.016 -0.020 0.069 -239.8 330.1 6.9 1.1
C3 0.664 0.923 -0.146 -0.066 -0.049 -0.059 250.8 266.2 237.4 21.8
C4 -0.555 0.221 0.006 0.005 0.028 0.021 -140.0 -203.0 -47.0 3.7
C5 -0.979 -0.571 -1.210 0.001 0.067 -0.036 3.6 -220.2 244.6 11.8
F6 0.072 -1.160 -1.810 0.001 0.028 -0.007 -16.1 20.8 -4.5 -0.3
F7 -1.825 -1.585 -0.828 -0.041 0.054 -0.025 55.5 35.6 -16.4 0.0
F8 -1.635 0.114 -2.071 0.013 0.030 0.013 -62.4 135.5 -145.3 -0.7
H9 1.310 0.126 2.555 -0.004 -0.026 0.003 205.0 48.2 108.2 0.9
H10 1.132 -1.015 0.550 0.004 0.113 0.042 174.8 -330.1 -72.1 19.8
H11 0.767 1.887 0.391 0.043 -0.054 0.004 -25.1 -48.4 -67.2 -0.6
H12 1.311 0.842 -1.003 -0.014 -0.036 -0.021 -14.0 -30.6 -8.9 -0.7
H13 -1.379 0.621 0.555 0.005 -0.018 0.034 -29.7 37.6 5.1 0.3

Sum of the work: 69.2 kJ/mol. Energy above the relaxed shape: 67.3 kJ/mol